**Enthalpies of homolysis (calculated, isolated molecules, 298.15 K, ±2 kJ/mol)**

c1nncc2c3c(nnc12)CCC3:

bond	radicals formed	enthalpy of homolysis (kJ/mol)
C-H	[CH]1CCc2nnc3cnncc3c21 + hydrogen atom ([H])	352
C-H	[CH]1CCc2c1nnc1cnncc21 + hydrogen atom ([H])	368
C-H	[CH]1Cc2nnc3cnncc3c2C1 + hydrogen atom ([H])	407
C-H	[c]1nncc2nnc3c(c12)CCC3 + hydrogen atom ([H])	446
C-H	[c]1nncc2c3c(nnc12)CCC3 + hydrogen atom ([H])	456

C#Cc1cc(C=C)[nH]n1:

bond	radicals formed	enthalpy of homolysis (kJ/mol)
N-H	C#CC1=N[N]C(C=C)=C1 + hydrogen atom ([H])	410
C-H	C#Cc1cc([C]=C)[nH]n1 + hydrogen atom ([H])	439
C-H	[CH]=Cc1cc(C#C)n[nH]1 + hydrogen atom ([H])	464
C-H	C#Cc1[c]c(C=C)[nH]n1 + hydrogen atom ([H])	508
C-C	C#Cc1c[c][nH]n1 + vinyl radical ([CH]=C)	518
C-H	[C]#Cc1cc(C=C)[nH]n1 + hydrogen atom ([H])	547
C-C	[C]#C + C=Cc1c[c]n[nH]1	601

O=[N+]([O-])C1(CCO)CS1:

bond	radicals formed	enthalpy of homolysis (kJ/mol)
C-N	O=[N+][O-] + OCC[C]1CS1	248
C-C	[CH2]C1([N+](=O)[O-])CS1 + [CH2]O	356
C-H	O=[N+]([O-])C1(C[CH]O)CS1 + hydrogen atom ([H])	397
C-O	[CH2]CC1([N+](=O)[O-])CS1 + hydroxyl radical ([OH])	399
C-C	O=[N+]([O-])[C]1CS1 + [CH2]CO	400
C-H	O=[N+]([O-])C1([CH]CO)CS1 + hydrogen atom ([H])	411
C-H	O=[N+]([O-])C1(CCO)[CH]S1 + hydrogen atom ([H])	427
O-H	[O]CCC1([N+](=O)[O-])CS1 + hydrogen atom ([H])	443

CC(C)(C)CC#CCC(=O)O:

bond	radicals formed	enthalpy of homolysis (kJ/mol)
C-C	tert-butyl radical (C[C](C)C) + [CH2]C#CCC(=O)O	326
C-C	[CH2]C#CCC(C)(C)C + O=[C]O	333
C-H	CC(C)(C)CC#C[CH]C(=O)O + hydrogen atom ([H])	352
C-C	methyl radical ([CH3]) + C[C](C)CC#CCC(=O)O	372
C-H	CC(C)(C)[CH]C#CCC(=O)O + hydrogen atom ([H])	377
C-H	[CH2]C(C)(C)CC#CCC(=O)O + hydrogen atom ([H])	430
C-O	CC(C)(C)CC#CC[C]=O + hydroxyl radical ([OH])	456
O-H	CC(C)(C)CC#CCC([O])=O + hydrogen atom ([H])	457
C-C	[C]#CCC(C)(C)C + [CH2]C(=O)O	497
C-C	[CH2]C(C)(C)C + [C]#CCC(=O)O	535